Reaction energies (computed, gas phase, 298.15 K, machine-learned potential, ±2 kJ/mol):

{"reaction": "N#CCC(Br)CCl + O (water) = NC(=O)CC(Br)CCl", "delta_h_kj_per_mol": -80, "gibbs_energy_of_reaction_kj_per_mol": -33}
{"reaction": "N#CCC(Br)CCl = N#CCC=CCl + Br (hydrogen bromide)", "delta_h_kj_per_mol": 74, "gibbs_energy_of_reaction_kj_per_mol": 28}
{"reaction": "N#CCC(Br)CCl + ClCl (chlorine) = N#CCC(Cl)(Br)CCl + Cl (hydrogen chloride)", "delta_h_kj_per_mol": -103, "gibbs_energy_of_reaction_kj_per_mol": -99}
{"reaction": "N#CCC(Br)CCl + C (methane) = CCCl (chloroethane) + N#CCCBr", "delta_h_kj_per_mol": 17, "gibbs_energy_of_reaction_kj_per_mol": 7}
{"reaction": "NC(=O)C(Br)CO + C (methane) = CC(Br)CO + NC=O (formamide)", "delta_h_kj_per_mol": 29, "gibbs_energy_of_reaction_kj_per_mol": 18}
{"reaction": "NC(=O)C(Br)CO + Cl (hydrogen chloride) = NC(=O)C(Cl)CO + Br (hydrogen bromide)", "delta_h_kj_per_mol": 8, "gibbs_energy_of_reaction_kj_per_mol": 8}
{"reaction": "NC(=O)C(Br)CO = NC(=O)C(Br)C=O + [H][H] (hydrogen)", "delta_h_kj_per_mol": 99, "gibbs_energy_of_reaction_kj_per_mol": 59}
{"reaction": "NC(=O)C(Br)CO + ClCl (chlorine) = NC(=O)C(Cl)(Br)CO + Cl (hydrogen chloride)", "delta_h_kj_per_mol": -104, "gibbs_energy_of_reaction_kj_per_mol": -102}
{"reaction": "NCCC(Br)C(=O)O + N (ammonia) = NCCC(N)C(=O)O + Br (hydrogen bromide)", "delta_h_kj_per_mol": 3, "gibbs_energy_of_reaction_kj_per_mol": 5}
{"reaction": "NCCC(Br)C(=O)O + ClCl (chlorine) = NCCC(Cl)(Br)C(=O)O + Cl (hydrogen chloride)", "delta_h_kj_per_mol": -98, "gibbs_energy_of_reaction_kj_per_mol": -95}
{"reaction": "NCCC(Br)C(=O)O + CO (methanol) = COC(=O)C(Br)CCN + O (water)", "delta_h_kj_per_mol": -21, "gibbs_energy_of_reaction_kj_per_mol": -20}
{"reaction": "NCCC(Br)C(=O)O + CN (methylamine) = CNC(=O)C(Br)CCN + O (water)", "delta_h_kj_per_mol": -38, "gibbs_energy_of_reaction_kj_per_mol": -39}
{"reaction": "O=[N+]([O-])CC(O)Br = O=[N+]([O-])C=CO + Br (hydrogen bromide)", "delta_h_kj_per_mol": 40, "gibbs_energy_of_reaction_kj_per_mol": -3}
{"reaction": "O=[N+]([O-])CC(O)Br + C (methane) = CC[N+](=O)[O-] + OCBr", "delta_h_kj_per_mol": 20, "gibbs_energy_of_reaction_kj_per_mol": 8}
{"reaction": "O=[N+]([O-])CC(O)Br + 3 [H][H] (hydrogen) = NCC(O)Br + 2 O (water)", "delta_h_kj_per_mol": -456, "gibbs_energy_of_reaction_kj_per_mol": -442}
{"reaction": "O=[N+]([O-])CC(O)Br = O=C(Br)C[N+](=O)[O-] + [H][H] (hydrogen)", "delta_h_kj_per_mol": 74, "gibbs_energy_of_reaction_kj_per_mol": 34}
{"reaction": "OC(Br)CC1CO1 + C (methane) = CC(O)Br + CC1CO1 (methyloxirane)", "delta_h_kj_per_mol": 15, "gibbs_energy_of_reaction_kj_per_mol": 5}
{"reaction": "OC(Br)CC1CO1 + C (methane) = CCC1CO1 (ethyloxirane) + OCBr", "delta_h_kj_per_mol": 38, "gibbs_energy_of_reaction_kj_per_mol": 26}
{"reaction": "OC(Br)CC1CO1 = BrC=CC1CO1 + O (water)", "delta_h_kj_per_mol": 66, "gibbs_energy_of_reaction_kj_per_mol": 16}
{"reaction": "OC(Br)CC1CO1 = OC=CC1CO1 + Br (hydrogen bromide)", "delta_h_kj_per_mol": 62, "gibbs_energy_of_reaction_kj_per_mol": 17}
{"reaction": "OCC(Br)Br + ClCl (chlorine) = OC(Cl)C(Br)Br + Cl (hydrogen chloride)", "delta_h_kj_per_mol": -127, "gibbs_energy_of_reaction_kj_per_mol": -124}
{"reaction": "OCC(Br)Br = OC=CBr + Br (hydrogen bromide)", "delta_h_kj_per_mol": 42, "gibbs_energy_of_reaction_kj_per_mol": -2}
{"reaction": "OCC(Br)Br + N (ammonia) = NC(Br)CO + Br (hydrogen bromide)", "delta_h_kj_per_mol": -20, "gibbs_energy_of_reaction_kj_per_mol": -17}
{"reaction": "OCC(Br)Br + ClCl (chlorine) = OCC(Cl)(Br)Br + Cl (hydrogen chloride)", "delta_h_kj_per_mol": -95, "gibbs_energy_of_reaction_kj_per_mol": -92}